Computed positions (bohr), relaxed molecules. Atoms in the order of the SMILES, hydrogens last

# CS(=O)(=O)/C=C/Cc1ccc(C#N)cc1

| atom | x (bohr) | y (bohr) | z (bohr) |
| --- | --- | --- | --- |
| C1 | -0.988 | 5.817 | 4.485 |
| S2 | -2.107 | 2.761 | 5.222 |
| O3 | -4.773 | 2.929 | 5.663 |
| O4 | -0.467 | 1.718 | 7.109 |
| C5 | -1.602 | 1.065 | 2.420 |
| C6 | -3.566 | 0.138 | 1.149 |
| C7 | -3.397 | -1.486 | -1.174 |
| C8 | -0.750 | -1.941 | -2.087 |
| C9 | 0.334 | -0.359 | -3.894 |
| C10 | 2.806 | -0.719 | -4.688 |
| C11 | 4.231 | -2.685 | -3.658 |
| C12 | 6.790 | -3.062 | -4.470 |
| N13 | 8.858 | -3.356 | -5.124 |
| C14 | 3.170 | -4.284 | -1.849 |
| C15 | 0.695 | -3.902 | -1.077 |
| H16 | -2.151 | 6.620 | 2.998 |
| H17 | -1.161 | 6.911 | 6.215 |
| H18 | 0.983 | 5.691 | 3.922 |
| H19 | 0.355 | 0.741 | 1.925 |
| H20 | -5.444 | 0.552 | 1.856 |
| H21 | -4.325 | -3.283 | -0.758 |
| H22 | -4.518 | -0.598 | -2.662 |
| H23 | -0.771 | 1.165 | -4.692 |
| H24 | 3.639 | 0.504 | -6.094 |
| H25 | 4.283 | -5.802 | -1.065 |
| H26 | -0.126 | -5.135 | 0.333 |

# CSCCc1ccco1

| atom | x (bohr) | y (bohr) | z (bohr) |
| --- | --- | --- | --- |
| C1 | 2.500 | -1.644 | -2.952 |
| S2 | 3.989 | 1.287 | -2.055 |
| C3 | 1.270 | 3.313 | -1.673 |
| C4 | 0.017 | 3.191 | 0.930 |
| C5 | -1.034 | 0.667 | 1.546 |
| C6 | -0.461 | -1.099 | 3.311 |
| C7 | -2.095 | -3.208 | 2.852 |
| C8 | -3.534 | -2.558 | 0.837 |
| O9 | -2.922 | -0.198 | 0.016 |
| H10 | 4.020 | -2.929 | -3.466 |
| H11 | 1.418 | -2.463 | -1.411 |
| H12 | 1.292 | -1.353 | -4.590 |
| H13 | 1.954 | 5.225 | -2.007 |
| H14 | -0.089 | 2.872 | -3.157 |
| H15 | 1.398 | 3.672 | 2.376 |
| H16 | -1.491 | 4.604 | 1.002 |
| H17 | 0.970 | -0.924 | 4.745 |
| H18 | -2.183 | -4.958 | 3.879 |
| H19 | -5.017 | -3.497 | -0.181 |

# CC(=O)/N=C\c1ccc([N+](=O)[O-])cc1

| atom | x (bohr) | y (bohr) | z (bohr) |
| --- | --- | --- | --- |
| C1 | 6.145 | -0.242 | 1.750 |
| C2 | 4.094 | -0.029 | 3.706 |
| O3 | 3.598 | -1.657 | 5.231 |
| N4 | 2.931 | 2.348 | 3.763 |
| C5 | 0.961 | 2.978 | 2.544 |
| C6 | -0.604 | 1.443 | 0.814 |
| C7 | -0.788 | -1.190 | 0.965 |
| C8 | -2.281 | -2.504 | -0.746 |
| C9 | -3.569 | -1.161 | -2.589 |
| N10 | -5.148 | -2.554 | -4.402 |
| O11 | -6.284 | -1.325 | -5.991 |
| O12 | -5.220 | -4.853 | -4.203 |
| C13 | -3.451 | 1.449 | -2.770 |
| C14 | -1.970 | 2.741 | -1.038 |
| H15 | 7.483 | 1.305 | 1.967 |
| H16 | 7.098 | -2.045 | 1.956 |
| H17 | 5.314 | -0.092 | -0.131 |
| H18 | 0.357 | 4.933 | 2.742 |
| H19 | 0.174 | -2.209 | 2.444 |
| H20 | -2.469 | -4.531 | -0.658 |
| H21 | -4.505 | 2.414 | -4.222 |
| H22 | -1.858 | 4.780 | -1.129 |

# C=C[C@H](C[C@@H](C=C)C(N)=O)C(=C)C

| atom | x (bohr) | y (bohr) | z (bohr) |
| --- | --- | --- | --- |
| C1 | -2.754 | 0.278 | 5.783 |
| C2 | -2.090 | -1.605 | 4.250 |
| C3 | -0.579 | -1.382 | 1.845 |
| C4 | 0.306 | 1.313 | 1.307 |
| C5 | 1.899 | 1.513 | -1.104 |
| C6 | 2.576 | 4.211 | -1.647 |
| C7 | 1.752 | 5.479 | -3.659 |
| C8 | 4.321 | -0.005 | -0.752 |
| N9 | 4.654 | -1.958 | -2.386 |
| O10 | 5.860 | 0.535 | 0.869 |
| C11 | -2.103 | -2.475 | -0.325 |
| C12 | -1.474 | -4.681 | -1.378 |
| C13 | -4.363 | -0.995 | -1.182 |
| H14 | -3.841 | -0.087 | 7.472 |
| H15 | -2.225 | 2.218 | 5.418 |
| H16 | -2.678 | -3.515 | 4.714 |
| H17 | 1.092 | -2.580 | 2.076 |
| H18 | 1.443 | 1.988 | 2.890 |
| H19 | -1.314 | 2.578 | 1.125 |
| H20 | 0.831 | 0.758 | -2.703 |
| H21 | 3.800 | 5.112 | -0.274 |
| H22 | 2.265 | 7.431 | -3.966 |
| H23 | 0.546 | 4.592 | -5.053 |
| H24 | 6.139 | -3.100 | -2.095 |
| H25 | 3.201 | -2.589 | -3.425 |
| H26 | -2.593 | -5.501 | -2.879 |
| H27 | 0.156 | -5.735 | -0.730 |
| H28 | -5.590 | -0.554 | 0.414 |
| H29 | -3.798 | 0.804 | -2.019 |
| H30 | -5.442 | -2.044 | -2.582 |